Bonds broken and formed, computed (isolated molecules, 298.15 K, bond dissociation enthalpies in kcal/mol, machine-learned potential, ±0.5 kcal/mol):

C=CCC(=NO)C(N)=O + hydrogen fluoride (F) -> C=CF + CC(=NO)C(N)=O
Broken: C-C in C=CCC(=NO)C(N)=O 87.2, F-H in hydrogen fluoride (F) 136.3
Formed: C-F in C=CF 124.1, C-H in CC(=NO)C(N)=O 89.6
ΔH = 223.5 - 213.7 = 9.8 kcal/mol